Binding of pairs of molecules (computed, isolated molecules, best geometry found, against the relaxed molecules far apart, from a machine-learned potential, ±0.1 kcal/mol)

pair                                   energy gained on contact (kcal/mol)  closest contact
acetylene (C#C) with urea (NC(N)=O)    4.9                                  H···O 2.18 Å
C#CC[SiH2]OC with methanol (CO)        6.0                                  O···H 1.90 Å
O=C(S)C1CC1 with pyrrole (c1cc[nH]c1)  7.4                                  O···H 2.03 Å